# Geometry (computed, gas phase, Å, at the energy minimum)

## C[P@](CNO)c1cncnc1, C6H10N3OP

Rotational constants (GHz): 1.992, 0.481, 0.457

21
C6H10N3OP
C -1.1263 1.3205 -0.4709
N -2.1320 1.9552 -1.0719
H 0.7792 1.2648 1.7146
H -0.2195 1.8977 -0.3321
H 1.5539 -0.1003 2.5380
H 4.4122 -0.8131 -0.5592
C -3.2491 1.2431 -1.2384
N -3.4615 -0.0181 -0.8691
H -2.5905 -1.6548 0.0329
H 2.4541 -2.2999 -0.0130
H 1.1431 -0.9143 -1.4421
N 2.6676 -1.3074 -0.0030
H -4.0717 1.7484 -1.7262
C -2.4335 -0.6272 -0.2730
C 1.4815 -0.5923 -0.4516
H -0.1424 0.2751 2.8655
C 0.6253 0.2550 2.0942
O 3.6610 -1.1724 -1.0359
C -1.2104 -0.0037 -0.0396
P 0.1377 -0.9269 0.7783
H 1.7213 0.4705 -0.4975

## Cc1ccc(C(=O)CC(=O)C(F)(F)F)cc1, C11H9F3O2

Rotational constants (GHz): 1.508, 0.218, 0.214

25
C11H9F3O2
H -1.9481 -1.3179 -0.6143
C 2.2946 1.5761 3.4908
C 0.1613 -0.4776 1.1113
F -4.0323 -1.5829 -2.5551
O -1.2688 -2.5717 -3.4774
H 2.5411 2.5526 0.9698
C -1.7063 -1.7660 -2.7048
C 0.4178 0.1416 -0.1114
C -2.9666 -0.9588 -3.0812
H -0.5065 -1.3256 1.1701
F -2.9350 0.2716 -2.5685
H 0.5509 -0.4924 3.2174
F -3.1330 -0.8743 -4.3850
C 1.2833 1.2374 -0.1520
C -1.1475 -1.5102 -1.3300
H 1.7136 1.3204 4.3744
H -0.5998 -2.3972 -1.0134
C -0.1994 -0.3162 -1.3810
H 3.2821 1.1259 3.5992
H 1.4726 1.7124 -1.1037
C 1.6264 1.0840 2.2402
O 0.0361 0.2206 -2.4430
H 2.4259 2.6561 3.4643
C 1.8764 1.6996 1.0102
C 0.7611 -0.0077 2.2733

## CP(C)C[C@H]1CC[C@](C)(C#Cc2ccncn2)O[C@H]1Cl, C15H20ClN2OP

Rotational constants (GHz): 0.558, 0.117, 0.113

40
C15H20ClN2OP
H 3.3960 2.5290 3.5434
H 0.8474 2.2233 0.0815
H -0.0422 -0.8486 2.1719
H -3.1327 -4.5275 -4.3410
C -2.1211 -2.8260 -3.4989
H 2.5855 2.6946 5.0987
H -1.4008 0.1904 0.4698
H 0.9611 2.1201 -2.8547
H -0.9413 1.4529 1.6045
H 2.2657 1.0138 1.4608
C 1.6226 0.5136 2.1884
C 1.5667 1.3926 -2.3179
C 2.7128 2.0402 4.2372
P 1.0903 1.7835 3.4185
C -0.5552 0.7705 0.8478
N -4.1693 -2.7879 -4.7196
H 0.9377 -0.1765 4.8984
N -3.2424 -0.7513 -3.8770
C 0.9687 -1.0548 0.3172
H 2.3540 1.9093 -1.7720
H -0.6829 2.1789 -0.7909
H 3.1558 1.0988 4.5664
C -1.2109 -0.7097 -2.6494
H 2.2394 -0.2336 2.6930
C 0.0661 1.5611 -0.2955
C 0.4709 -0.1893 1.4680
C -3.1389 -3.4554 -4.1955
H -4.9831 -0.9134 -4.9490
H 0.1172 1.2459 5.5743
C -4.1556 -1.4684 -4.5281
H -0.6554 0.3225 4.2920
C -2.2164 -1.4423 -3.3590
H -1.2901 -3.3731 -3.0808
H 0.1404 -1.6198 -0.1167
O 1.5995 -0.2867 -0.6760
Cl 2.1549 -2.2705 0.8399
H 2.0173 0.7065 -3.0307
C 0.7039 0.6283 -1.3298
C 0.3050 0.6812 4.6616
C -0.3406 -0.1224 -2.0511